# Enthalpies of homolysis, calculated (isolated molecules, 298.15 K, machine-learned potential, ±0.6 kcal/mol)

## O=[N+]([O-])C1CCCCC1Cc1ccccc1

bond: radicals formed | enthalpy of homolysis (kcal/mol)
- C-H: O=[N+]([O-])C1CCCCC1Cc1cc[c]cc1 + hydrogen atom, [H] | 112.9
- C-H: O=[N+]([O-])C1CCCCC1Cc1c[c]ccc1 + hydrogen atom, [H] | 112.5
- C-H: O=[N+]([O-])C1CCCCC1Cc1[c]cccc1 + hydrogen atom, [H] | 112.2
- C-C: [CH2]C1CCCCC1[N+](=O)[O-] + phenyl radical, [c]1ccccc1 | 104.1
- C-H: O=[N+]([O-])C1[CH]CCCC1Cc1ccccc1 + hydrogen atom, [H] | 100.6
- C-H: O=[N+]([O-])C1CCC[CH]C1Cc1ccccc1 + hydrogen atom, [H] | 99.4
- C-H: O=[N+]([O-])C1CC[CH]CC1Cc1ccccc1 + hydrogen atom, [H] | 99.4
- C-H: O=[N+]([O-])C1C[CH]CCC1Cc1ccccc1 + hydrogen atom, [H] | 99.2
- C-H: O=[N+]([O-])C1CCCC[C]1Cc1ccccc1 + hydrogen atom, [H] | 96.8
- C-H: O=[N+]([O-])[C]1CCCCC1Cc1ccccc1 + hydrogen atom, [H] | 95.1
- C-H: O=[N+]([O-])C1CCCCC1[CH]c1ccccc1 + hydrogen atom, [H] | 90.6
- C-C: O=[N+]([O-])C1[CH]CCCC1 + benzyl radical, [CH2]c1ccccc1 | 78.4
- C-N: O=[N+][O-] + [CH]1CCCCC1Cc1ccccc1 | 63.9

## O=[N+]([O-])C1CCCCC1Cl

- C-H: O=[N+]([O-])C1[CH]CCCC1Cl + hydrogen atom, [H] | 100.9
- C-H: O=[N+]([O-])C1CC[CH]CC1Cl + hydrogen atom, [H] | 99.7
- C-H: O=[N+]([O-])C1C[CH]CCC1Cl + hydrogen atom, [H] | 99.6
- C-H: O=[N+]([O-])C1CCC[CH]C1Cl + hydrogen atom, [H] | 99.3
- C-H: O=[N+]([O-])C1CCCC[C]1Cl + hydrogen atom, [H] | 96.2
- C-H: O=[N+]([O-])[C]1CCCCC1Cl + hydrogen atom, [H] | 95.0
- C-Cl: O=[N+]([O-])C1[CH]CCCC1 + chlorine atom, [Cl] | 84.5
- C-N: O=[N+][O-] + ClC1[CH]CCCC1 | 60.1